Electron affinities of radicals (calculated, isolated molecules, 298.15 K, from a machine-learned potential, ±0.02 eV)

radical,anion,electron affinity (eV)
[CH2]S(=O)(=O)c1cc([N+](=O)[O-])n[nH]1,[CH2-]S(=O)(=O)c1cc([N+](=O)[O-])n[nH]1,3.223
CS(=O)(=O)C1=CC([N+](=O)[O-])=N[N]1,CS(=O)(=O)c1cc([N+](=O)[O-])n[n-]1,4.910